Bonds broken and formed (calculated, isolated molecules, 298.15 K, bond dissociation enthalpies in kJ/mol, machine-learned potential, ±3 kJ/mol):

FC(F)C=CC=Cc1ccc(C(F)(F)F)cc1 + hydrogen peroxide, OO -> OC(F)F + OC=CC=Cc1ccc(C(F)(F)F)cc1; broken C-C in FC(F)C=CC=Cc1ccc(C(F)(F)F)cc1 442.6, O-O in hydrogen peroxide, OO 209.5; formed C-O in OC(F)F 468.1, C-O in OC=CC=Cc1ccc(C(F)(F)F)cc1 461.4; ΔH 652.1 - 929.5 = -277.4 kJ/mol

NCc1ccc(C(=O)O)nc1 + hydrogen peroxide, OO -> hydroxylamine, NO + O=C(O)c1ccc(CO)cn1; broken N-C in NCc1ccc(C(=O)O)nc1 306.6, O-O in hydrogen peroxide, OO 209.5; formed N-O in hydroxylamine, NO 265.9, C-O in O=C(O)c1ccc(CO)cn1 337.1; ΔH 516.1 - 603.0 = -86.9 kJ/mol